**Acidities (computed, gas phase, 298.15 K, machine-learned potential, ±2 kJ/mol)**

**NCc1cocc1Cc1ccccc1**

ion formed: atom | deprotonation enthalpy (kJ/mol)
[NH-]Cc1cocc1Cc1ccccc1: N | 1615

**NCc1cocc1N**

[NH-]c1cocc1CN: N | 1545
[NH-]Cc1cocc1N: N | 1609

**NCc1cocc1O**

NCc1cocc1[O-]: O | 1470

**NCc1cocc1[N+](=O)[O-]**

[NH-]Cc1cocc1[N+](=O)[O-]: N | 1603